## Conformers, computed (isolated molecules, atoms numbered as in the SMILES, hydrogens last, from a machine-learned potential, ±0.4 kJ/mol)

### CC#C/C(CCF)=N/C

conformer	shape	ΔE (kJ/mol)
1	C3-C4-C5-C6 -80°; C4-C5-C6-F7 177°	0.0
2	C3-C4-C5-C6 89°; C4-C5-C6-F7 -67°	6.4

### CC#C/C(CCF)=N\C

conformer	shape	ΔE (kJ/mol)
1	C3-C4-C5-C6 -71°; C4-C5-C6-F7 176°	0.0
2	C3-C4-C5-C6 -54°; C4-C5-C6-F7 -62°	1.8

### C[C@](CC=O)(Cc1cc(Br)c(N)c(/C=N\O)c1C#N)C(F)(F)C=O

conformer	shape	ΔE (kJ/mol)
1	C1-C2-C3-C4 -44°; C2-C3-C4-O5 -89°; C1-C2-C6-C7 170°; C2-C6-C7-C8 -85°; C9-C11-N12-H34 -14°; hydrogen bond N12-H···O16 1.98 Å	0.0
2	C1-C2-C3-C4 51°; C2-C3-C4-O5 -81°; C1-C2-C6-C7 58°; C2-C6-C7-C8 -85°; C9-C11-N12-H34 -14°; hydrogen bond N12-H···O16 1.97 Å	0.1
3	C1-C2-C3-C4 -61°; C2-C3-C4-O5 -1°; C1-C2-C6-C7 -65°; C2-C6-C7-C8 74°; C9-C11-N12-H34 -17°	1.4
4	C1-C2-C3-C4 -48°; C2-C3-C4-O5 139°; C1-C2-C6-C7 -45°; C2-C6-C7-C8 -90°; C9-C11-N12-H34 -14°; hydrogen bond N12-H···O16 1.98 Å	2.7
5	C1-C2-C3-C4 169°; C2-C3-C4-O5 -93°; C1-C2-C6-C7 151°; C2-C6-C7-C8 91°; C9-C11-N12-H34 -153°	6.4